Reaction enthalpies from bond strengths, calculated (isolated molecules, 298.15 K, bond dissociation enthalpies in kJ/mol, from a machine-learned potential, ±1.8 kJ/mol)

OC1C=CCC=C1 + hydrogen ([H][H]) → C1=CCC=CC1 + water (O); broken C-O in OC1C=CCC=C1 299.3, H-H in hydrogen ([H][H]) 435.4; formed C-H in C1=CCC=CC1 316.4, O-H in water (O) 496.4; ΔH 734.7 - 812.8 = -78.1 kJ/mol